# Geometry of CC(C)c1cccc(/C=C/c2ccc(Cl)cc2)c1, C17H17Cl (calculated, isolated molecules, Å, at the energy minimum)

Rotational constants (GHz): 1.155, 0.111, 0.104

35
CC(C)c1cccc(/C=C/c2ccc(Cl)cc2)c1
C -3.6686 -0.2494 2.8445
C -2.1583 -0.0328 2.9184
C -1.6513 -0.2389 4.3443
C -1.4304 -0.9208 1.9361
C -1.4725 -2.3139 2.0606
C -0.8157 -3.1211 1.1436
C -0.1055 -2.5519 0.0924
C -0.0386 -1.1651 -0.0512
C 0.7359 -0.6090 -1.1619
C 1.0451 0.6850 -1.3433
C 1.8292 1.2307 -2.4517
C 2.2919 2.5473 -2.3694
C 3.0579 3.1134 -3.3801
C 3.3629 2.3535 -4.4992
Cl 4.3112 3.0443 -5.7712
C 2.9082 1.0447 -4.6178
C 2.1452 0.4945 -3.6006
C -0.7162 -0.3678 0.8813
H -4.1871 0.4236 3.5276
H -4.0411 -0.0735 1.8362
H -3.9251 -1.2720 3.1232
H -1.9498 1.0011 2.6321
H -2.1476 0.4501 5.0276
H -1.8568 -1.2538 4.6857
H -0.5766 -0.0743 4.4072
H -2.0238 -2.7674 2.8738
H -0.8542 -4.1967 1.2461
H 0.4082 -3.1846 -0.6198
H 1.0997 -1.3415 -1.8742
H 0.7250 1.4135 -0.6069
H 2.0528 3.1372 -1.4942
H 3.4151 4.1294 -3.3044
H 3.1457 0.4729 -5.5026
H 1.7821 -0.5171 -3.7125
H -0.6967 0.7102 0.7805